Computed forces (±0.009 eV/Å), one bond to hydrogen stretched or pressed. Atoms in the order of the SMILES, hydrogens last

molecule	bond	relaxed length (Å)	length (Å)	force on H, away from its neighbour (eV/Å)	energy above the relaxed shape (eV)
NC[C@H]1N[C@H]1Cl	N1–H7	1.01	1.21	-4.71	0.59